Calculated vibrations of O=C(N[C@@H]1CCCNC1)[C@@H]1C[C@H](S(=O)(=O)NC2CCCC2)CCS1, C16H29N3O3S2 (isolated molecules, harmonic):

Vibrational wavenumbers, cm⁻¹: 14, 20, 28, 40, 49, 56, 62, 86, 92, 101, 138, 150, 168, 176, 216, 225, 238, 242, 270, 300, 315, 342, 347, 368, 388, 409, 433, 437, 446, 456, 464, 478, 497, 527, 545, 570, 600, 628, 631, 686, 691, 713, 741, 762, 772, 784, 798, 810, 828, 865, 871, 879, 892, 896, 912, 924, 936, 955, 969, 975, 978, 982, 983, 997, 1008, 1040, 1051, 1063, 1066, 1111, 1114, 1122, 1135, 1140, 1145, 1173, 1176, 1179, 1197, 1200, 1207, 1212, 1240, 1246, 1253, 1263, 1269, 1276, 1300, 1305, 1310, 1313, 1317, 1329, 1337, 1342, 1342, 1346, 1349, 1356, 1364, 1370, 1375, 1382, 1383, 1389, 1391, 1402, 1417, 1466, 1473, 1477, 1484, 1486, 1488, 1492, 1497, 1500, 1501, 1502, 1513, 1527, 1568, 1713, 3015, 3028, 3031, 3037, 3037, 3041, 3043, 3048, 3048, 3050, 3058, 3060, 3062, 3070, 3071, 3080, 3094, 3095, 3097, 3100, 3105, 3107, 3114, 3116, 3120, 3126, 3445, 3505, 3583
Zero-point energy: 1211.4 kJ/mol
Entropy at 298.15 K (vibrations below 60 cm^-1 counted as 60): 682.5 J/(mol K)
Rotational constants (GHz): 0.237, 0.179, 0.122